Enthalpies of isomers (calculated, isolated molecules, 298.15 K)

C7H9N5O (±0.2 kcal/mol):

isomer	relative enthalpy (kcal/mol)
O/N=C/[C@H]1Cc2ncnnc2CN1	0.0
O/N=C\[C@H]1Cc2ncnnc2CN1	0.6

C8H12O5 (±0.2 kcal/mol):

isomer	relative enthalpy (kcal/mol)
COC(=O)[C@H]1CO[C@@H](OC(C)=O)C1	0.0
COC(=O)[C@H]1CO[C@H](OC(C)=O)C1	0.6

C8H7BrFN (±0.5 kcal/mol):

isomer	relative enthalpy (kcal/mol)
N=C(CBr)c1ccc(F)cc1	0.0
Fc1ccc([C@H]2N[C@@H]2Br)cc1	18.9
Fc1ccc(N2C[C@H]2Br)cc1	25.0

C6H5NO2 (±0.19 kcal/mol):

isomer	relative enthalpy (kcal/mol)
N#CCC(=O)/C=C/C=O	0.0
N#CCC(=O)/C=C\C=O	2.7

C10H14O4 (±0.2 kcal/mol):

isomer	relative enthalpy (kcal/mol)
C=C[C@H](OC/C=C/C(C)=O)OC(C)=O	0.0
C=C[C@H](OC/C=C\C(C)=O)OC(C)=O	0.5

C10H14O (±0.2 kcal/mol):

isomer	relative enthalpy (kcal/mol)
CC[C@@H]1C=C[C@H]([C@H]2CO2)C=C1	0.0
CC[C@@H]1C=C[C@@H]([C@H]2CO2)C=C1	0.1

C11H17NO5 (±0.3 kcal/mol):

isomer	relative enthalpy (kcal/mol)
O=C[C@H]1CCC[C@H](C(=O)OCCO)[C@@H]1/C=N/O	0.0
O=C[C@H]1CCC[C@@H](C(=O)OCCO)[C@H]1/C=N/O	2.0
O=C[C@H]1CCC[C@H](C(=O)OCCO)[C@H]1/C=N/O	3.1
O=C[C@H]1CCC[C@H](C(=O)OCCO)[C@@H]1/C=N\O	4.4

C10H17N (±0.5 kcal/mol):

isomer	relative enthalpy (kcal/mol)
CC(C)[C@H]1CCCC[C@H]1C#N	0.0
CC(C)[C@@H]1CC[C@H](C#N)CC1	0.5
CC(C)[C@H]1CCC[C@H](C#N)C1	0.5
CC(C)(C)[C@H]1CCC[C@@H]1C#N	3.6
N=C(CC1CCC1)C1CCC1	48.2
C#C[C@H]1CCC[C@H](N(C)C)C1	52.1
C#C[C@@H]1CC[C@@H](N(C)C)CC1	52.3
C#C[C@H]1CCCC[C@@H]1N(C)C	53.2
C=C[C@H](N)C[C@@H](C=C)C1CC1	55.1
C=C(C)/C=C/[C@H]1C[C@H]1N(C)C	55.7
C=CC[C@H]1C[C@@H]1/C=C/N(C)C	60.7
C=CC/C=C/[C@H]1C[C@H]1N(C)C	63.4